Calculated tautomers (gas phase, 298.15 K, ±0.4 kcal/mol):

tautomer A,tautomer B,ΔH (A to B) (kcal/mol),ΔG (A to B) (kcal/mol)
S=C1C=NC=CC1Cl,Sc1cnccc1Cl,-30.8,-30.8
Brc1cnc[nH]1,Brc1c[nH]cn1,-1.4,-1.3
C#Cc1cnc(C)[nH]1,C#Cc1c[nH]c(C)n1,0.8,0.9
C#CC1=CNC(=C)N1,C#Cc1c[nH]c(C)n1,-26.4,-26.7
C#Cc1cnc(F)[nH]1,C#Cc1c[nH]c(F)n1,0.9,0.9
C#Cc1c[nH]c(=O)[nH]1,C#Cc1c[nH]c(O)n1,8.8,9.1
C#Cc1cnc(O)[nH]1,C#Cc1c[nH]c(O)n1,0.9,0.9
C#Cc1c[nH]c(=S)[nH]1,C#Cc1c[nH]c(S)n1,6.2,5.2
C#Cc1cnc(S)[nH]1,C#Cc1c[nH]c(S)n1,0.9,0.8
C#Cc1ncc(C)[nH]1,C#Cc1nc(C)c[nH]1,-0.5,-0.5
C#Cc1ncc(F)[nH]1,C#Cc1nc(F)c[nH]1,-4.6,-4.5
C#CC1=NCC(O)=N1,C#Cc1nc(O)c[nH]1,-8.4,-8.4
C#Cc1ncc(O)[nH]1,C#Cc1nc(O)c[nH]1,-4.9,-4.6
C#CC1=NC(=O)CN1,C#Cc1nc(O)c[nH]1,-2.8,-2.5
C#CC1=NCC(=O)N1,C#Cc1nc(O)c[nH]1,3.0,3.3
C#CC1=NCC(=S)N1,C#Cc1nc(S)c[nH]1,-4.4,-5.3
C#Cc1ncc(S)[nH]1,C#Cc1nc(S)c[nH]1,0.5,-0.2
C#CC1=NC(=S)CN1,C#Cc1nc(S)c[nH]1,-11.6,-12.3
C#CC1=NCC(S)=N1,C#Cc1nc(S)c[nH]1,-11.8,-12.6
C=Cc1cnc(F)[nH]1,C=Cc1c[nH]c(F)n1,-0.3,-0.1
CC=C1C=NC(F)=N1,C=Cc1c[nH]c(F)n1,-5.1,-4.8
CCC1=NC(=O)N=C1,C=Cc1c[nH]c(O)n1,-9.3,-8.7
CC=C1C=NC(O)=N1,C=Cc1c[nH]c(O)n1,-5.2,-5.0
CC=C1C=NC(=O)N1,C=Cc1c[nH]c(O)n1,4.3,5.1
C=Cc1cnc(O)[nH]1,C=Cc1c[nH]c(O)n1,-0.1,0.0